Relaxed molecules, calculated positions (Å). Atoms in no particular order

Positions:
H1 -0.29 2.53 1.67
H2 0.39 -0.78 -2.21
H3 1.57 0.87 2.30
C4 -1.54 1.23 -1.53
H5 -0.69 1.89 -1.70
H6 -2.35 -0.38 -0.45
H7 -1.25 2.26 3.13
C8 -1.11 1.95 2.10
H9 -2.42 1.39 -2.13
P10 -0.77 0.15 2.07
C11 0.91 0.15 2.79
C12 1.89 -2.44 -3.61
H13 1.35 -0.84 2.72
C14 -0.32 0.01 0.26
H15 0.83 0.41 3.85
C16 1.58 -2.52 -2.22
C17 -1.50 0.27 -0.61
H18 0.49 0.71 0.04
N19 2.16 -2.38 -4.73
H20 1.99 -3.36 -1.67
H21 -2.02 2.17 1.55
S22 0.30 -1.69 0.02
C23 0.79 -1.60 -1.64

Bonds of each atom but hydrogen, with their lengths:
C4: H5 1.09, H9 1.08, C17 1.33
C8: H1 1.09, H7 1.08, P10 1.83, H21 1.09
P10: C8 1.83, C11 1.83, C14 1.87
C11: H3 1.09, P10 1.83, H13 1.09, H15 1.09
C12: C16 1.43, N19 1.15
C14: P10 1.87, C17 1.49, H18 1.09, S22 1.83
C16: C12 1.43, H20 1.08, C23 1.34
C17: C4 1.33, H6 1.08, C14 1.49
N19: C12 1.15
S22: C14 1.83, C23 1.73
C23: H2 1.08, C16 1.34, S22 1.73

Double bonds: C4=C17, C16=C23
Triple bond: C12#N19

SMILES: C=C[C@H](S/C=C/C#N)P(C)C

Atoms in the order of the SMILES: C4, C17, C14, S22, C23, C16, C12, N19, P10, C8, C11

---

Positions:
O1 -0.69 -1.93 -0.90
C2 0.47 -1.41 1.46
H3 -0.81 1.28 -2.33
C4 2.05 1.06 0.26
O5 1.53 -0.05 -0.29
O6 -0.73 -0.84 1.08
F7 1.51 1.34 1.45
C8 1.65 -1.22 0.52
Si9 -1.72 1.48 -1.19
F10 1.82 2.07 -0.55
F11 3.37 0.96 0.45
H12 -1.03 2.21 -0.11
H13 2.55 -1.19 1.13
C14 -2.31 -0.19 -0.54
C15 -1.18 -1.09 -0.20
O16 0.57 -1.99 2.50
H17 1.69 -2.06 -0.16
H18 -2.90 -0.67 -1.31
H19 -2.92 -0.01 0.34
H20 -2.91 2.24 -1.61

Bonds of each atom but hydrogen, with their lengths:
O1: C15 1.20
C2: O6 1.38, C8 1.52, O16 1.19
C4: O5 1.34, F7 1.34, F10 1.31, F11 1.34
O5: C4 1.34, C8 1.43
O6: C2 1.38, C15 1.38
F7: C4 1.34
C8: C2 1.52, O5 1.43, H13 1.09, H17 1.08
Si9: H3 1.47, H12 1.47, C14 1.89, H20 1.47
F10: C4 1.31
F11: C4 1.34
C14: Si9 1.89, C15 1.48, H18 1.08, H19 1.09
C15: O1 1.20, O6 1.38, C14 1.48
O16: C2 1.19

Double bonds: O1=C15, C2=O16

SMILES: O=C(C[SiH3])OC(=O)COC(F)(F)F

Atoms in the order of the SMILES: O1, C15, C14, Si9, O6, C2, O16, C8, O5, C4, F11, F10, F7

---

Positions:
C1 -0.52 1.06 -0.93
H2 -2.29 1.12 1.02
H3 1.34 1.71 -1.62
H4 0.03 -1.69 -0.44
C5 0.80 0.88 -1.19
H6 1.67 -2.36 -0.60
H7 -3.19 1.04 -0.52
C8 0.51 -0.40 1.93
O9 2.82 -0.26 -1.19
H10 -3.00 -0.42 0.48
H11 1.07 -2.39 1.76
H12 2.37 -1.22 1.48
H13 -0.48 2.90 -1.33
C14 -2.54 0.51 0.16
N15 -0.14 0.42 2.44
C16 1.31 -1.43 1.29
O17 -1.33 0.10 -0.51
C18 1.08 -1.52 -0.23
C19 1.63 -0.28 -0.92
O20 -1.14 2.24 -1.11

Bonds of each atom but hydrogen, with their lengths:
C1: C5 1.36, O17 1.32, O20 1.35
C5: C1 1.36, H3 1.08, C19 1.45
C8: N15 1.16, C16 1.45
O9: C19 1.22
C14: H2 1.08, H7 1.08, H10 1.09, O17 1.44
N15: C8 1.16
C16: C8 1.45, H11 1.10, H12 1.10, C18 1.54
O17: C1 1.32, C14 1.44
C18: H4 1.08, H6 1.09, C16 1.54, C19 1.52
C19: C5 1.45, O9 1.22, C18 1.52
O20: C1 1.35, H13 0.96

Double bonds: C1=C5, O9=C19
Triple bond: C8#N15

SMILES: CO/C(O)=C\C(=O)CCC#N

Atoms in the order of the SMILES: C14, O17, C1, O20, C5, C19, O9, C18, C16, C8, N15

---

Positions:
H1 -0.96 2.56 0.07
O2 1.38 -2.11 0.65
O3 -1.01 1.16 -1.55
H4 0.67 1.87 -0.45
H5 -1.90 0.19 0.09
C6 -0.94 0.41 -0.36
C7 0.80 -0.91 0.69
Cl8 -0.58 -2.01 -1.31
O9 1.01 -0.08 1.54
H10 1.96 -2.14 1.42
C11 -0.40 1.75 -0.39
N12 -0.03 -0.69 -0.39

Bonds of each atom but hydrogen, with their lengths:
O2: C7 1.33, H10 0.96
O3: C6 1.41, C11 1.44
C6: O3 1.41, H5 1.08, C11 1.45, N12 1.43
C7: O2 1.33, O9 1.21, N12 1.38
Cl8: N12 1.70
O9: C7 1.21
C11: H1 1.09, O3 1.44, H4 1.08, C6 1.45
N12: C6 1.43, C7 1.38, Cl8 1.70

Double bond: C7=O9

SMILES: O=C(O)N(Cl)[C@H]1CO1

Atoms in the order of the SMILES: O9, C7, O2, N12, Cl8, C6, C11, O3